Electron affinities of radicals, computed (isolated molecules, 298.15 K, ±1.7 kJ/mol)

| radical | anion | electron affinity (kJ/mol) |
| --- | --- | --- |
| O=[N+]([O-])C[S] | O=[N+]([O-])C[S-] | 279.9 |